Tautomers (computed, isolated molecules, 298.15 K, ±3 kJ/mol):

| tautomer A | tautomer B | ΔH (A to B) (kJ/mol) | ΔG (A to B) (kJ/mol) | B at equilibrium (%) |
| --- | --- | --- | --- | --- |
| C1=Cc2nnsc2C(=CCC2CCCCSC2)N1 | c1cc2nnsc2c(CCC2CCCCSC2)n1 | -63.3 | -60.7 | >99 |
| C1=CNC(=CC2CCCO2)C=C1 | c1ccc(CC2CCCO2)nc1 | -83.1 | -81.9 | >99 |